## Reaction enthalpies from bond strengths, calculated (isolated molecules, 298.15 K, bond dissociation enthalpies in kcal/mol, ±0.6 kcal/mol)

CC(C)CC(=O)C=CCS(C)(=O)=O + CCl (chloromethane) → CC=CC(=O)CC(C)C + CS(=O)(=O)CCl
Broken: C-C in CC(C)CC(=O)C=CCS(C)(=O)=O 104.2, C-Cl in CCl (chloromethane) 83.6
Formed: C-C in CC=CC(=O)CC(C)C 101.9, C-Cl in CS(=O)(=O)CCl 82.4
ΔH = 187.8 - 184.3 = 3.5 kcal/mol

CC(C)CC=CC(=O)CC=O + S (hydrogen sulfide) → CC(C)CS + C=CC(=O)CC=O
Broken: C-C in CC(C)CC=CC(=O)CC=O 102.9, S-H in S (hydrogen sulfide) 90.9
Formed: C-S in CC(C)CS 75.0, C-H in C=CC(=O)CC=O 111.0
ΔH = 193.8 - 186.0 = 7.8 kcal/mol